## Conformers, calculated (isolated molecules, atoms numbered as in the SMILES, hydrogens last, from a machine-learned potential, ±0.4 kJ/mol)

### c1cncc(C[C@@H]2N[C@H]3SCC[C@@H]23)c1

| conformer | shape | energy above the lowest (kJ/mol) |
| --- | --- | --- |
| 1 | C4-C5-C6-C7 80°; C5-C6-C7-N8 174° | 0.00 |
| 2 | C4-C5-C6-C7 104°; C5-C6-C7-N8 59° | 0.24 |
| 3 | C4-C5-C6-C7 -78°; C5-C6-C7-N8 59° | 3.23 |
| 4 | C4-C5-C6-C7 105°; C5-C6-C7-N8 -64° | 8.51 |
| 5 | C4-C5-C6-C7 77°; C5-C6-C7-N8 176° | 8.62 |

### c1cncc(CCC[C@@H]2CCN[C@@H]3CCCC[C@@H]23)c1

| conformer | shape | energy above the lowest (kJ/mol) |
| --- | --- | --- |
| 1 | C4-C5-C6-C7 -73°; C5-C6-C7-C8 -66°; C6-C7-C8-C9 167°; C7-C8-C9-C10 65°; C8 on C9 equatorial; C14 on C13 equatorial; C17 on C18 equatorial; N12 on C13 equatorial; C9 on C18 equatorial | 0.00 |
| 2 | C4-C5-C6-C7 -103°; C5-C6-C7-C8 65°; C6-C7-C8-C9 -174°; C7-C8-C9-C10 -60°; C8 on C9 equatorial; C14 on C13 equatorial; C17 on C18 equatorial; N12 on C13 equatorial; C9 on C18 equatorial | 1.01 |
| 3 | C4-C5-C6-C7 105°; C5-C6-C7-C8 -61°; C6-C7-C8-C9 -172°; C7-C8-C9-C10 -56°; C8 on C9 equatorial; C14 on C13 equatorial; C17 on C18 equatorial; N12 on C13 equatorial; C9 on C18 equatorial | 1.52 |
| 4 | C4-C5-C6-C7 103°; C5-C6-C7-C8 -63°; C6-C7-C8-C9 86°; C7-C8-C9-C10 -142°; C8 on C9 equatorial; C14 on C13 equatorial; C17 on C18 equatorial; N12 on C13 equatorial; C9 on C18 equatorial | 6.80 |
| 5 | C4-C5-C6-C7 37°; C5-C6-C7-C8 56°; C6-C7-C8-C9 62°; C7-C8-C9-C10 45°; C8 on C9 equatorial; C14 on C13 equatorial; C17 on C18 equatorial; N12 on C13 equatorial; C9 on C18 equatorial | 8.40 |

### c1cncc(CCC[C@@H]2CCN[C@H]3CCCC[C@H]23)c1

| conformer | shape | energy above the lowest (kJ/mol) |
| --- | --- | --- |
| 1 | C4-C5-C6-C7 88°; C5-C6-C7-C8 179°; C6-C7-C8-C9 -171°; C7-C8-C9-C10 -57°; C8 on C9 axial; C14 on C13 equatorial; C17 on C18 equatorial; N12 on C13 equatorial; C9 on C18 equatorial | 0.00 |
| 2 | C4-C5-C6-C7 -101°; C5-C6-C7-C8 60°; C6-C7-C8-C9 -96°; C7-C8-C9-C10 -70°; C8 on C9 axial; C14 on C13 equatorial; C17 on C18 equatorial; N12 on C13 equatorial; C9 on C18 equatorial | 3.62 |
| 3 | C4-C5-C6-C7 -92°; C5-C6-C7-C8 -177°; C6-C7-C8-C9 73°; C7-C8-C9-C10 -136°; C8 on C9 axial; C14 on C13 equatorial; C17 on C18 equatorial; N12 on C13 equatorial; C9 on C18 equatorial | 5.48 |
| 4 | C4-C5-C6-C7 84°; C5-C6-C7-C8 -177°; C6-C7-C8-C9 71°; C7-C8-C9-C10 -133°; C8 on C9 axial; C14 on C13 equatorial; C17 on C18 equatorial; N12 on C13 equatorial; C9 on C18 equatorial | 5.58 |
| 5 | C4-C5-C6-C7 102°; C5-C6-C7-C8 -62°; C6-C7-C8-C9 90°; C7-C8-C9-C10 -144°; C8 on C9 axial; C14 on C13 equatorial; C17 on C18 equatorial; N12 on C13 equatorial; C9 on C18 equatorial | 6.21 |

### c1cncc(CCC[C@@H]2CCS[C@@H]3CCCC[C@@H]23)c1

| conformer | shape | energy above the lowest (kJ/mol) |
| --- | --- | --- |
| 1 | C4-C5-C6-C7 71°; C5-C6-C7-C8 61°; C6-C7-C8-C9 -91°; C7-C8-C9-C10 -69°; C8 on C9 equatorial; C14 on C13 equatorial; C17 on C18 equatorial; S12 on C13 equatorial; C9 on C18 equatorial | 0.00 |
| 2 | C4-C5-C6-C7 105°; C5-C6-C7-C8 -67°; C6-C7-C8-C9 171°; C7-C8-C9-C10 69° | 18.28 |
| 3 | C4-C5-C6-C7 88°; C5-C6-C7-C8 180°; C6-C7-C8-C9 -179°; C7-C8-C9-C10 68° | 19.54 |
| 4 | C4-C5-C6-C7 113°; C5-C6-C7-C8 -58°; C6-C7-C8-C9 -58°; C7-C8-C9-C10 -56° | 21.44 |
| 5 | C4-C5-C6-C7 90°; C5-C6-C7-C8 179°; C6-C7-C8-C9 179°; C7-C8-C9-C10 69° | 21.73 |

### c1cncc(CCC[C@@H]2CCS[C@@H]3CCCC[C@H]23)c1

| conformer | shape | energy above the lowest (kJ/mol) |
| --- | --- | --- |
| 1 | C4-C5-C6-C7 87°; C5-C6-C7-C8 175°; C6-C7-C8-C9 57°; C7-C8-C9-C10 180°; C8 on C9 equatorial; C14 on C13 equatorial; C17 on C18 axial; S12 on C13 axial; C9 on C18 equatorial | 0.00 |
| 2 | C4-C5-C6-C7 110°; C5-C6-C7-C8 -56°; C6-C7-C8-C9 -58°; C7-C8-C9-C10 -67°; C8 on C9 equatorial; C14 on C13 equatorial; C17 on C18 axial; S12 on C13 axial; C9 on C18 equatorial | 0.48 |
| 3 | C4-C5-C6-C7 104°; C5-C6-C7-C8 -63°; C6-C7-C8-C9 -175°; C7-C8-C9-C10 -72°; C8 on C9 equatorial; C14 on C13 equatorial; C17 on C18 axial; S12 on C13 axial; C9 on C18 equatorial | 0.51 |
| 4 | C4-C5-C6-C7 -86°; C5-C6-C7-C8 -173°; C6-C7-C8-C9 -57°; C7-C8-C9-C10 -63°; C8 on C9 equatorial; C14 on C13 equatorial; C17 on C18 axial; S12 on C13 axial; C9 on C18 equatorial | 3.84 |
| 5 | C4-C5-C6-C7 -1°; C5-C6-C7-C8 -179°; C6-C7-C8-C9 175°; C7-C8-C9-C10 -178°; C8 on C9 equatorial; C14 on C13 equatorial; C17 on C18 axial; S12 on C13 axial; C9 on C18 equatorial | 4.58 |

### c1cncc(CCC[C@@H]2CCS[C@H]3CCCC[C@@H]23)c1

| conformer | shape | energy above the lowest (kJ/mol) |
| --- | --- | --- |
| 1 | C4-C5-C6-C7 -105°; C5-C6-C7-C8 62°; C6-C7-C8-C9 175°; C7-C8-C9-C10 -170°; C8 on C9 axial; C14 on C13 equatorial; C17 on C18 axial; S12 on C13 axial; C9 on C18 equatorial | 0.00 |
| 2 | C4-C5-C6-C7 75°; C5-C6-C7-C8 62°; C6-C7-C8-C9 178°; C7-C8-C9-C10 -170°; C8 on C9 axial; C14 on C13 equatorial; C17 on C18 axial; S12 on C13 axial; C9 on C18 equatorial | 0.49 |
| 3 | C4-C5-C6-C7 108°; C5-C6-C7-C8 -61°; C6-C7-C8-C9 -58°; C7-C8-C9-C10 -56°; C8 on C9 axial; C14 on C13 equatorial; C17 on C18 axial; S12 on C13 axial; C9 on C18 equatorial | 0.68 |
| 4 | C4-C5-C6-C7 122°; C5-C6-C7-C8 -82°; C6-C7-C8-C9 61°; C7-C8-C9-C10 -173°; C8 on C9 axial; C14 on C13 equatorial; C17 on C18 axial; S12 on C13 axial; C9 on C18 equatorial | 0.72 |
| 5 | C4-C5-C6-C7 -118°; C5-C6-C7-C8 57°; C6-C7-C8-C9 55°; C7-C8-C9-C10 -177°; C8 on C9 axial; C14 on C13 equatorial; C17 on C18 axial; S12 on C13 axial; C9 on C18 equatorial | 0.97 |